# Bond lengths and angles (calculated, gas phase, atoms numbered as in the SMILES, hydrogens last)

## CP(C)C(=O)/C=C\[C@H](O)Br

| bond | length (Å) |
| --- | --- |
| C1-P2 | 1.842 |
| P2-C3 | 1.825 |
| P2-C4 | 1.848 |
| C4=O5 | 1.227 |
| C4-C6 | 1.476 |
| C6=C7 | 1.345 |
| C7-C8 | 1.493 |
| C8-O9 | 1.347 |
| C8-Br10 | 2.037 |

| angle | value (degrees) |
| --- | --- |
| C1-P2-C3 | 101.3 |
| C1-P2-C4 | 99.3 |
| C3-P2-C4 | 98.6 |
| P2-C4-O5 | 120.3 |
| P2-C4-C6 | 115.3 |
| O5-C4-C6 | 124.3 |
| C4-C6-C7 | 128.5 |
| C6-C7-C8 | 130.5 |
| C7-C8-O9 | 119.2 |
| C7-C8-Br10 | 102.9 |
| O9-C8-Br10 | 112.5 |

## CP(C)C(=O)/C=C/[C@H](O)C(C)(C)C

| bond | length (Å) |
| --- | --- |
| C1-P2 | 1.845 |
| P2-C3 | 1.826 |
| P2-C4 | 1.872 |
| C4=O5 | 1.218 |
| C4-C6 | 1.479 |
| C6=C7 | 1.337 |
| C7-C8 | 1.500 |
| C8-O9 | 1.417 |
| C8-C10 | 1.544 |
| C10-C11 | 1.528 |
| C10-C12 | 1.528 |
| C10-C13 | 1.526 |

| angle | value (degrees) |
| --- | --- |
| C1-P2-C3 | 100.3 |
| C1-P2-C4 | 97.5 |
| C3-P2-C4 | 97.7 |
| P2-C4-O5 | 121.2 |
| P2-C4-C6 | 118.5 |
| O5-C4-C6 | 120.3 |
| C4-C6-C7 | 123.2 |
| C6-C7-C8 | 124.8 |
| C7-C8-O9 | 112.3 |
| C7-C8-C10 | 112.9 |
| O9-C8-C10 | 107.6 |
| C8-C10-C11 | 109.5 |
| C8-C10-C12 | 108.2 |
| C8-C10-C13 | 110.5 |